Computed positions (Å) and forces (eV/Å, ±0.009), a distorted molecule. Atoms in the order of the SMILES, hydrogens last

## Cc1ccc(/N=C\C=C/[SiH3])cc1

Energy above the relaxed shape: 2.858 eV

C1: at (0.187, 0.796, -4.368); force (-0.099, 0.075, -0.051)
C2: at (-0.247, 0.404, -2.984); force (0.148, 0.632, -1.475)
C3: at (-1.376, 0.979, -2.398); force (-0.101, 0.138, -0.132)
C4: at (-1.783, 0.631, -1.119); force (-1.289, 0.814, 0.278)
C5: at (-1.042, -0.286, -0.374); force (-5.740, 3.772, 1.704)
N6: at (-1.512, -0.665, 0.901); force (0.446, -0.390, -0.211)
C7: at (-0.766, -0.529, 1.933); force (0.149, 0.042, -0.073)
C8: at (0.554, 0.101, 1.996); force (0.013, -0.056, 0.014)
C9: at (1.329, 0.107, 3.098); force (-0.059, 0.011, -0.026)
Si10: at (1.014, -0.668, 4.764); force (0.004, -0.008, 0.007)
C11: at (-0.086, -0.656, -1.118); force (7.453, -10.095, 8.353)
C12: at (0.465, -0.536, -2.243); force (1.148, 2.659, -7.038)
H13: at (0.774, 0.005, -4.834); force (0.000, -0.004, 0.013)
H14: at (0.804, 1.695, -4.343); force (0.003, 0.006, -0.001)
H15: at (-0.671, 1.002, -5.004); force (-0.003, 0.025, -0.049)
H16: at (-1.958, 1.698, -2.961); force (0.019, -0.017, 0.015)
H17: at (-2.675, 1.059, -0.685); force (-0.126, 0.147, -0.097)
H18: at (-1.177, -0.892, 2.870); force (-0.054, 0.029, 0.001)
H19: at (0.896, 0.595, 1.095); force (-0.006, -0.016, -0.024)
H20: at (2.278, 0.627, 3.004); force (0.017, 0.000, -0.010)
H21: at (1.512, 0.259, 5.798); force (-0.003, 0.004, 0.005)
H22: at (1.762, -1.935, 4.875); force (-0.001, 0.002, -0.001)
H23: at (-0.416, -0.935, 5.003); force (0.006, -0.001, -0.010)
H24: at (0.635, -1.622, -0.393); force (-1.784, 2.402, -1.714)
H25: at (1.333, -1.013, -2.680); force (-0.137, -0.170, 0.517)

Bond to hydrogen, length, relaxed length, force on H away from its neighbour:
C1–H13 1.090 1.090 -0.003
C1–H14 1.091 1.091 0.007
C1–H15 1.088 1.088 0.036
C3–H16 1.083 1.083 -0.029
C4–H17 1.080 1.080 0.123
C7–H18 1.086 1.086 0.012
C8–H19 1.083 1.083 0.011
C9–H20 1.086 1.086 0.016
Si10–H21 1.475 1.475 0.005
Si10–H22 1.476 1.476 -0.002
Si10–H23 1.474 1.474 -0.007
C11–H24 1.407 1.082 -3.447
C12–H25 1.083 1.083 -0.244